## Geometry of C[Si](C)(C)CN[C@@H]1[C@@H](C(=O)O)CC[C@]2(S)NCO[C@@H]12, C12H24N2O3SSi (calculated, isolated molecules, Å, at the energy minimum)

43
C[Si](C)(C)CN[C@@H]1[C@@H](C(=O)O)CC[C@]2(S)NCO[C@@H]12
H -0.167 1.613 3.989
H 1.402 1.599 3.201
S 2.370 2.938 0.998
C -0.013 2.961 2.311
C 0.644 -3.205 -3.403
H 0.128 -3.999 -3.945
H 0.388 3.807 2.871
H 0.685 4.745 -0.026
H 1.531 -1.373 -0.998
C -0.062 3.329 -1.335
H -1.259 -4.716 -1.237
C -2.037 -1.874 -2.735
N -0.221 -0.726 0.045
C 0.327 1.648 3.019
C 0.480 -1.108 -1.191
H -2.612 -1.374 -1.955
H 1.570 -3.620 -3.005
O -0.283 -0.949 4.140
O 1.181 -1.621 2.589
H -1.117 1.751 0.257
H -2.649 -2.679 -3.146
H 0.493 -0.249 -1.864
H -1.094 3.095 2.244
H -1.448 -3.490 0.011
C 0.353 -0.827 2.957
C 0.410 0.380 0.757
O 0.333 1.971 -1.174
Si -0.431 -2.519 -2.036
C -0.779 -3.853 -0.771
H 0.140 -4.201 -0.296
H 0.586 3.791 -2.077
C -0.097 0.404 2.209
H 0.072 -1.744 4.556
N 0.041 3.968 -0.005
H -1.099 3.361 -1.675
C 0.525 2.933 0.893
H 0.908 -2.429 -4.124
H 2.561 2.573 -0.275
H -1.854 -1.152 -3.531
H -0.193 -1.533 0.656
H -1.191 0.371 2.177
H 1.503 0.297 0.753
C -0.021 1.705 0.174

Rotational constants (GHz): 0.406, 0.215, 0.162